## Bond strengths (calculated, gas phase, 298.15 K, machine-learned potential, ±0.5 kcal/mol)

### CS(=O)(=O)C1CCC=C1C=O

{"bond": "C-S", "radicals_formed": "C[S](=O)=O + O=CC1=CCC[CH]1", "bond_dissociation_enthalpy_kcal_per_mol": 60.8}
{"bond": "C-S", "radicals_formed": "methyl radical, [CH3] + O=CC1=CCCC1[S](=O)=O", "bond_dissociation_enthalpy_kcal_per_mol": 71.6}
{"bond": "C-H", "radicals_formed": "CS(=O)(=O)C1C[CH]C=C1C=O + hydrogen atom, [H]", "bond_dissociation_enthalpy_kcal_per_mol": 81.3}
{"bond": "C-H", "radicals_formed": "CS(=O)(=O)[C]1CCC=C1C=O + hydrogen atom, [H]", "bond_dissociation_enthalpy_kcal_per_mol": 91.2}
{"bond": "C-H", "radicals_formed": "CS(=O)(=O)C1CCC=C1[C]=O + hydrogen atom, [H]", "bond_dissociation_enthalpy_kcal_per_mol": 91.4}
{"bond": "C-H", "radicals_formed": "CS(=O)(=O)C1[CH]CC=C1C=O + hydrogen atom, [H]", "bond_dissociation_enthalpy_kcal_per_mol": 97.9}
{"bond": "C-C", "radicals_formed": "CS(=O)(=O)C1[C]=CCC1 + formyl radical, [CH]=O", "bond_dissociation_enthalpy_kcal_per_mol": 102.8}
{"bond": "C-H", "radicals_formed": "[CH2]S(=O)(=O)C1CCC=C1C=O + hydrogen atom, [H]", "bond_dissociation_enthalpy_kcal_per_mol": 104.2}
{"bond": "C-H", "radicals_formed": "CS(=O)(=O)C1CC[C]=C1C=O + hydrogen atom, [H]", "bond_dissociation_enthalpy_kcal_per_mol": 114.5}

### CS(=O)(=O)C1CCC=C1CF

{"bond": "C-S", "radicals_formed": "C[S](=O)=O + FCC1=CCC[CH]1", "bond_dissociation_enthalpy_kcal_per_mol": 59.6}
{"bond": "C-S", "radicals_formed": "methyl radical, [CH3] + O=[S](=O)C1CCC=C1CF", "bond_dissociation_enthalpy_kcal_per_mol": 70.2}
{"bond": "C-H", "radicals_formed": "CS(=O)(=O)C1C[CH]C=C1CF + hydrogen atom, [H]", "bond_dissociation_enthalpy_kcal_per_mol": 84.4}
{"bond": "C-H", "radicals_formed": "CS(=O)(=O)C1CCC=C1[CH]F + hydrogen atom, [H]", "bond_dissociation_enthalpy_kcal_per_mol": 85.7}
{"bond": "C-H", "radicals_formed": "CS(=O)(=O)[C]1CCC=C1CF + hydrogen atom, [H]", "bond_dissociation_enthalpy_kcal_per_mol": 86.3}
{"bond": "C-H", "radicals_formed": "CS(=O)(=O)C1[CH]CC=C1CF + hydrogen atom, [H]", "bond_dissociation_enthalpy_kcal_per_mol": 96.3}
{"bond": "C-F", "radicals_formed": "[CH2]C1=CCCC1S(C)(=O)=O + fluorine atom, [F]", "bond_dissociation_enthalpy_kcal_per_mol": 98.0}
{"bond": "C-H", "radicals_formed": "[CH2]S(=O)(=O)C1CCC=C1CF + hydrogen atom, [H]", "bond_dissociation_enthalpy_kcal_per_mol": 104.8}
{"bond": "C-C", "radicals_formed": "CS(=O)(=O)C1[C]=CCC1 + [CH2]F", "bond_dissociation_enthalpy_kcal_per_mol": 107.5}
{"bond": "C-H", "radicals_formed": "CS(=O)(=O)C1CC[C]=C1CF + hydrogen atom, [H]", "bond_dissociation_enthalpy_kcal_per_mol": 114.8}

### CS(=O)C1=CCCC1

{"bond": "C-S", "radicals_formed": "methyl radical, [CH3] + O=[S]C1=CCCC1", "bond_dissociation_enthalpy_kcal_per_mol": 50.8}
{"bond": "C-S", "radicals_formed": "C[S]=O + [C]1=CCCC1", "bond_dissociation_enthalpy_kcal_per_mol": 68.1}
{"bond": "C-H", "radicals_formed": "CS(=O)C1=C[CH]CC1 + hydrogen atom, [H]", "bond_dissociation_enthalpy_kcal_per_mol": 83.8}
{"bond": "C-H", "radicals_formed": "CS(=O)C1=CCC[CH]1 + hydrogen atom, [H]", "bond_dissociation_enthalpy_kcal_per_mol": 86.3}
{"bond": "C-H", "radicals_formed": "CS(=O)C1=CC[CH]C1 + hydrogen atom, [H]", "bond_dissociation_enthalpy_kcal_per_mol": 97.0}
{"bond": "C-H", "radicals_formed": "[CH2]S(=O)C1=CCCC1 + hydrogen atom, [H]", "bond_dissociation_enthalpy_kcal_per_mol": 101.9}
{"bond": "C-H", "radicals_formed": "CS(=O)C1=[C]CCC1 + hydrogen atom, [H]", "bond_dissociation_enthalpy_kcal_per_mol": 115.1}